Calculated isomers (isolated molecules, 298.15 K)

C11H22FN3O2 (±3 kJ/mol):

isomer: ΔH relative to the lowest isomer listed (kJ/mol)
CN[C@@]12CNCC[C@@]1(O)[C@@H](F)C[C@H](OCN)C2: 0
C[C@@]1(O[C@@H]2CO[C@@H](F)C2)C[C@H](NN)CCCN1: 90

C7H6O3 (±0.8 kJ/mol):

C#C[C@@H]1C(=O)OC[C@H]1C=O: 0
C#C[C@@H]1C(=O)OC[C@@H]1C=O: 2

C8H10O (±0.8 kJ/mol):

C#C/C=C/C=C/COC: 0
C#C/C=C\C=C\COC: 0
C#C/C=C\C=C/COC: 7
C#C/C=C/C=C\COC: 7

C13H15F (±3 kJ/mol):

C=C[C@@H]1Cc2cc(F)ccc2C1(C)C: 0
Fc1cccc(/C=C/C2CCCC2)c1: 19

C10H17F2N5O (±1.2 kJ/mol):

FC(F)[C@@]12C[C@@H](/N=N/[C@H]3CCNN3)C[C@@H]1NCO2: 0
FC(F)[C@@]12C[C@@H](/N=N/[C@@H]3CCNN3)C[C@H]1NCO2: 79

C10H8F3NO (±3 kJ/mol):

COc1cc2c(C(F)(F)F)cccc2[nH]1: 0
COc1cc2cccc(C(F)(F)F)c2[nH]1: 3
O=C1NC[C@@H]1c1ccc(C(F)(F)F)cc1: 11
NCc1ccc2cc(C(F)(F)F)oc2c1: 29
N#C[C@@](O)(Cc1ccccc1)C(F)(F)F: 31
N#Cc1ccc(COCC(F)(F)F)cc1: 55

C6H9NO4 (±0.9 kJ/mol):

CO/C=N/C(=O)COC(C)=O: 0
CO/C=N\C(=O)COC(C)=O: 20

C7H5ClFN5O2 (±1.1 kJ/mol):

O/N=C/n1c(Cl)cnc1Oc1cn[nH]c1F: 0
O/N=C\n1c(Cl)cnc1Oc1cn[nH]c1F: 3